Bonds broken and formed (computed, isolated molecules, 298.15 K, bond dissociation enthalpies in kJ/mol, ±2 kJ/mol):

OCC1C2C(Cl)C12 + Cl → OCCl + ClC1C2CC12
Broken: C-C in OCC1C2C(Cl)C12 373.3, Cl-H in Cl 431.1
Formed: C-Cl in OCCl 348.1, C-H in ClC1C2CC12 430.1
ΔH = 804.4 - 778.2 = 26.2 kJ/mol

CC(=O)Oc1coc(CO)n1 + CCl → Cc1coc(CO)n1 + CC(=O)OCl
Broken: C-O in CC(=O)Oc1coc(CO)n1 446.1, C-Cl in CCl 349.7
Formed: C-C in Cc1coc(CO)n1 469.6, O-Cl in CC(=O)OCl 196.7
ΔH = 795.8 - 666.3 = 129.5 kJ/mol

CC=C=CCC(C)=O + S → CS + C=C=CCC(C)=O
Broken: C-C in CC=C=CCC(C)=O 331.8, S-H in S 380.5
Formed: C-S in CS 311.1, C-H in C=C=CCC(C)=O 375.9
ΔH = 712.3 - 687.0 = 25.3 kJ/mol

N#CCC(Cl)CCCO + S → N#CCS + OCCCCCl
Broken: C-C in N#CCC(Cl)CCCO 337.5, S-H in S 380.5
Formed: C-S in N#CCS 269.4, C-H in OCCCCCl 407.5
ΔH = 718.0 - 676.9 = 41.1 kJ/mol